# Heats of reaction, computed (isolated molecules, 298.15 K, machine-learned potential, ±4 kJ/mol)

| reaction | type | heat of reaction (kJ/mol) | ΔG (kJ/mol) | log10 K |
| --- | --- | --- | --- | --- |
| CC(C)OC(=O)Cc1ccncc1 + O[N+](=O)[O-] = CC(C)OC(=O)Cc1ccncc1[N+](=O)[O-] + O | nitration of the aromatic ring with nitric acid | -117.0 | -108.4 | 19.0 |
| CC(C)OC(=O)Cc1ccncc1 + ClCl = CC(C)OC(=O)Cc1ccnc(Cl)c1 + Cl | chlorination of the aromatic ring | -129.2 | -126.0 | 22.1 |